**Bonds broken and formed, computed (gas phase, 298.15 K, bond dissociation enthalpies in kJ/mol, ±2 kJ/mol)**

CC(C)C(=O)CC(=O)C(C)C + hydrogen chloride (Cl) → CC(C)C(=O)CC(=O)Cl + propane (CCC): ΔH 18.3 kJ/mol
  broken: C-C in CC(C)C(=O)CC(=O)C(C)C 347.1, Cl-H in hydrogen chloride (Cl) 431.1
  formed: C-Cl in CC(C)C(=O)CC(=O)Cl 348.1, C-H in propane (CCC) 411.8

CC(C)C(=O)CC(=O)CO + hydrogen ([H][H]) → O=CCO + CC(=O)C(C)C: ΔH -12.9 kJ/mol
  broken: C-C in CC(C)C(=O)CC(=O)CO 336.1, H-H in hydrogen ([H][H]) 435.4
  formed: C-H in O=CCO 382.7, C-H in CC(=O)C(C)C 401.7